## Bonds broken and formed, computed (gas phase, 298.15 K, bond dissociation enthalpies in kcal/mol, ±0.5 kcal/mol)

CC(CCN)P(C)(C)=O + ClCl -> CC(C(Cl)CN)P(C)(C)=O + Cl; broken C-H in CC(CCN)P(C)(C)=O 97.2, Cl-Cl in ClCl 57.8; formed C-Cl in CC(C(Cl)CN)P(C)(C)=O 81.8, H-Cl in Cl 103.0; ΔH 155.0 - 184.8 = -29.8 kcal/mol

CC(CCN)S(C)(=O)=O + F -> CF + CS(=O)(=O)CCCN; broken C-C in CC(CCN)S(C)(=O)=O 89.3, F-H in F 136.3; formed C-F in CF 110.3, C-H in CS(=O)(=O)CCCN 100.0; ΔH 225.6 - 210.3 = 15.3 kcal/mol

CC(CCN)c1ccccc1 + ClCl -> CC(Cl)CCN + Clc1ccccc1; broken C-C in CC(CCN)c1ccccc1 101.4, Cl-Cl in ClCl 57.8; formed C-Cl in CC(Cl)CCN 85.9, C-Cl in Clc1ccccc1 96.9; ΔH 159.2 - 182.8 = -23.6 kcal/mol